Electron affinities of radicals, calculated (gas phase, 298.15 K, machine-learned potential, ±2 kJ/mol)

radical: anion; electron affinity (kJ/mol)
[O]c1ccc(Br)cn1: [O-]c1ccc(Br)cn1; 287.1
[O]c1ccc(Br)nc1: [O-]c1ccc(Br)nc1; 276.3
[O]c1ccc(C2CC2)nc1: [O-]c1ccc(C2CC2)nc1; 222.4
[O]c1ccc(Cc2ccccc2)cn1: [O-]c1ccc(Cc2ccccc2)cn1; 262.5